A relaxed molecule: calculated positions (Å); atoms in the order of the SMILES, hydrogens last

**CC(=O)c1ccno1**

C1: at (-1.798, -0.852, -0.961)
C2: at (-0.847, 0.306, -0.885)
O3: at (-0.946, 1.304, -1.566)
C4: at (0.268, 0.206, 0.087)
C5: at (1.278, 1.061, 0.390)
C6: at (1.986, 0.377, 1.408)
N7: at (1.448, -0.785, 1.688)
O8: at (0.352, -0.901, 0.849)
H9: at (-2.271, -1.005, 0.008)
H10: at (-2.547, -0.648, -1.718)
H11: at (-1.255, -1.766, -1.198)
H12: at (1.470, 2.022, -0.049)
H13: at (2.864, 0.682, 1.949)

Bonds of each atom but hydrogen, with their lengths:
C1: C2 1.500, H9 1.089, H10 1.084, H11 1.089
C2: C1 1.500, O3 1.212, C4 1.483
O3: C2 1.212
C4: C2 1.483, C5 1.358, O8 1.347
C5: C4 1.358, C6 1.416, H12 1.074
C6: C5 1.416, N7 1.311, H13 1.075
N7: C6 1.311, O8 1.385
O8: C4 1.347, N7 1.385

Double bond: C2=O3
Aromatic bonds: C4:C5, C4:O8, C5:C6, C6:N7, N7:O8

Angles: C1–C2–O3 124°, C1–C2–C4 117°, O3–C2–C4 119°, C2–C4–C5 132°, C2–C4–O8 118°, C5–C4–O8 110°, C4–C5–C6 103°, C5–C6–N7 112°, C6–N7–O8 106°, C4–O8–N7 109°